## Geometry (calculated, gas phase, Å, at the energy minimum)

### CC(=O)[C@H]1COC(=O)[C@H]1Cl, C6H7ClO3

17
C6H7ClO3
C 1.035 1.172 -1.803
C 0.974 -0.125 -1.047
O 1.836 -0.969 -1.115
C -0.268 -0.364 -0.207
C -0.225 -1.646 0.616
O -1.184 -1.440 1.670
C -1.425 -0.125 1.851
O -2.187 0.307 2.659
C -0.579 0.673 0.860
Cl 0.898 1.197 1.720
H 0.193 1.233 -2.494
H 0.957 2.012 -1.113
H 1.968 1.232 -2.353
H -1.130 -0.391 -0.881
H 0.760 -1.804 1.049
H -0.528 -2.527 0.062
H -1.096 1.565 0.526

Rotational constants (GHz): 1.849, 0.919, 0.751

### CC(=O)[C@H]1COC(=O)[C@@H]1Cl, C6H7ClO3

17
C6H7ClO3
C 1.507 1.011 -1.691
C 1.271 0.214 -0.444
O 2.144 -0.048 0.352
C -0.159 -0.233 -0.179
C -0.261 -1.625 0.440
O -1.479 -1.623 1.207
C -1.860 -0.358 1.495
O -2.838 -0.086 2.116
C -0.818 0.596 0.915
Cl -1.519 2.116 0.368
H 2.538 1.346 -1.735
H 1.275 0.398 -2.563
H 0.826 1.863 -1.709
H -0.766 -0.166 -1.082
H -0.343 -2.418 -0.297
H 0.581 -1.813 1.103
H -0.099 0.825 1.703

Rotational constants (GHz): 1.614, 0.964, 0.671

### O=CCC(=O)C(=O)Cc1ccc(Cl)cc1, C11H9ClO3

24
C11H9ClO3
O 1.496 -0.077 -1.641
C 1.589 -1.122 -2.235
C 0.954 -2.404 -1.753
C 0.094 -2.146 -0.543
O 0.324 -2.596 0.554
C -1.158 -1.290 -0.784
O -1.575 -1.175 -1.914
C -1.782 -0.647 0.427
C -0.936 0.536 0.840
C -0.015 0.431 1.878
C 0.789 1.510 2.226
C 0.667 2.698 1.520
Cl 1.662 4.049 1.947
C -0.241 2.824 0.477
C -1.036 1.737 0.141
H 2.164 -1.195 -3.172
H 0.354 -2.815 -2.566
H 1.735 -3.120 -1.497
H -1.826 -1.374 1.235
H -2.787 -0.334 0.154
H 0.083 -0.503 2.414
H 1.502 1.434 3.033
H -0.317 3.756 -0.062
H -1.738 1.823 -0.679

Rotational constants (GHz): 1.002, 0.307, 0.289

### C[C@]1(Br)N[C@H]2SCO[C@@H]2[C@H](CC(=O)n2cccn2)O1, C11H14BrN3O3S

33
C11H14BrN3O3S
C 1.958 3.821 0.869
C 1.918 2.432 0.294
Br 3.771 1.608 0.776
N 1.760 2.421 -1.135
C 0.876 1.356 -1.563
S 0.990 0.879 -3.301
C 0.764 -0.898 -2.809
O 0.408 -0.929 -1.447
C 1.186 0.069 -0.823
C 0.849 0.297 0.646
C -0.568 -0.098 0.997
C -0.683 -1.592 1.130
O 0.239 -2.336 1.345
N -1.987 -2.109 1.029
C -2.332 -3.426 1.149
C -3.689 -3.485 1.011
C -4.091 -2.138 0.811
N -3.066 -1.309 0.821
O 0.938 1.714 0.927
H 2.158 3.785 1.936
H 0.987 4.280 0.685
H 2.727 4.402 0.369
H 2.649 2.405 -1.616
H -0.150 1.654 -1.349
H 1.705 -1.422 -2.975
H -0.038 -1.344 -3.387
H 2.250 -0.158 -0.937
H 1.565 -0.211 1.289
H -0.830 0.345 1.960
H -1.290 0.270 0.273
H -1.579 -4.173 1.317
H -4.310 -4.361 1.045
H -5.084 -1.751 0.659

Rotational constants (GHz): 0.476, 0.160, 0.141

### CC(C)N(c1cocn1)c1nnno1, C7H9N5O2

23
C7H9N5O2
C 0.559 1.836 -1.315
C -0.209 1.247 -0.141
C -0.018 2.024 1.152
N 0.093 -0.196 0.039
C -0.929 -1.141 -0.135
C -0.917 -2.498 -0.049
O -2.195 -2.923 -0.313
C -2.889 -1.803 -0.539
N -2.206 -0.711 -0.450
C 1.324 -0.625 0.363
N 1.703 -1.874 0.548
N 3.027 -1.766 0.854
N 3.446 -0.597 0.864
O 2.306 0.247 0.529
H 0.206 2.850 -1.493
H 1.628 1.878 -1.120
H 0.387 1.251 -2.217
H -1.265 1.250 -0.388
H -0.404 3.034 1.016
H 1.030 2.097 1.432
H -0.570 1.557 1.966
H -0.173 -3.235 0.167
H -3.934 -1.903 -0.770

Rotational constants (GHz): 1.069, 0.591, 0.415

### COC(=O)[C@H]1C=CCOO1, C6H8O4

18
C6H8O4
C 1.519 2.738 -0.500
O 0.393 1.855 -0.405
C 0.613 0.642 -0.898
O 1.641 0.284 -1.416
C -0.607 -0.270 -0.803
C -0.205 -1.687 -0.509
C -0.566 -2.243 0.643
C -1.256 -1.416 1.683
O -1.073 -0.036 1.424
O -1.601 0.182 0.087
H 1.190 3.672 -0.061
H 1.802 2.876 -1.539
H 2.362 2.328 0.050
H -1.103 -0.223 -1.777
H 0.360 -2.217 -1.261
H -0.346 -3.278 0.865
H -0.799 -1.558 2.663
H -2.322 -1.650 1.755

Rotational constants (GHz): 2.679, 1.000, 0.841